Conformers (computed, gas phase, atoms numbered as in the SMILES, hydrogens last, ±0.4 kJ/mol)

O=[N+]([O-])c1cccc2c1sc1cccc(CCc3nnon3)c12

| conformer | shape | ΔE (kJ/mol) |
| --- | --- | --- |
| 1 | O1-N2-C4-C5 0°; C14-C15-C16-C17 102°; C15-C16-C17-C18 175°; C16-C17-C18-N19 80° | 0.00 |
| 2 | O1-N2-C4-C5 0°; C14-C15-C16-C17 -102°; C15-C16-C17-C18 59°; C16-C17-C18-N19 -107° | 3.19 |
| 3 | O1-N2-C4-C5 0°; C14-C15-C16-C17 -102°; C15-C16-C17-C18 60°; C16-C17-C18-N19 -118° | 3.47 |
| 4 | O1-N2-C4-C5 0°; C14-C15-C16-C17 86°; C15-C16-C17-C18 68°; C16-C17-C18-N19 88° | 4.41 |

CSCCCOc1ccccc1

| conformer | shape | ΔE (kJ/mol) |
| --- | --- | --- |
| 1 | C1-S2-C3-C4 -95°; S2-C3-C4-C5 60°; C3-C4-C5-O6 60°; C4-C5-O6-C7 -175°; C5-O6-C7-C8 179° | 0.00 |
| 2 | C1-S2-C3-C4 -73°; S2-C3-C4-C5 -67°; C3-C4-C5-O6 -64°; C4-C5-O6-C7 -179°; C5-O6-C7-C8 179° | 1.26 |
| 3 | C1-S2-C3-C4 -175°; S2-C3-C4-C5 68°; C3-C4-C5-O6 63°; C4-C5-O6-C7 -180°; C5-O6-C7-C8 0° | 2.94 |
| 4 | C1-S2-C3-C4 -71°; S2-C3-C4-C5 -177°; C3-C4-C5-O6 -64°; C4-C5-O6-C7 179°; C5-O6-C7-C8 1° | 3.17 |
| 5 | C1-S2-C3-C4 72°; S2-C3-C4-C5 -179°; C3-C4-C5-O6 -63°; C4-C5-O6-C7 178°; C5-O6-C7-C8 2° | 3.40 |

CN(C)[C@@H](CO)Cc1cccs1

| conformer | shape | ΔE (kJ/mol) |
| --- | --- | --- |
| 1 | C1-N2-C4-C5 153°; N2-C4-C5-O6 -48°; C4-C5-O6-H22 33°; N2-C4-C7-C8 67°; C4-C7-C8-C9 61°; hydrogen bond O6-H···N2 2.10 Å | 0.00 |
| 2 | C1-N2-C4-C5 -51°; N2-C4-C5-O6 -151°; C4-C5-O6-H22 -66°; N2-C4-C7-C8 173°; C4-C7-C8-C9 102° | 12.11 |
| 3 | C1-N2-C4-C5 58°; N2-C4-C5-O6 44°; C4-C5-O6-H22 -10°; N2-C4-C7-C8 -64°; C4-C7-C8-C9 68°; hydrogen bond O6-H···N2 2.20 Å | 12.62 |
| 4 | C1-N2-C4-C5 140°; N2-C4-C5-O6 58°; C4-C5-O6-H22 -72°; N2-C4-C7-C8 167°; C4-C7-C8-C9 98° | 12.97 |
| 5 | C1-N2-C4-C5 149°; N2-C4-C5-O6 -174°; C4-C5-O6-H22 177°; N2-C4-C7-C8 63°; C4-C7-C8-C9 -115° | 13.46 |

CSc1[nH]cnc1/C=C\[C@@H]1C[C@@H]2COCC[C@@H]21

| conformer | shape | ΔE (kJ/mol) |
| --- | --- | --- |
| 1 | C1-S2-C3-N4 99°; N6-C7-C8-C9 -9°; C8-C9-C10-C11 -168° | 0.00 |
| 2 | C1-S2-C3-N4 -96°; N6-C7-C8-C9 2°; C8-C9-C10-C11 -178° | 0.40 |
| 3 | C1-S2-C3-N4 -99°; N6-C7-C8-C9 10°; C8-C9-C10-C11 173° | 0.57 |
| 4 | C1-S2-C3-N4 -95°; N6-C7-C8-C9 8°; C8-C9-C10-C11 -88° | 2.95 |
| 5 | C1-S2-C3-N4 -96°; N6-C7-C8-C9 0°; C8-C9-C10-C11 -173° | 6.59 |

O=CCC(=O)OCCO

| conformer | shape | ΔE (kJ/mol) |
| --- | --- | --- |
| 1 | O1-C2-C3-C4 5°; C2-C3-C4-O5 104°; C3-C4-O6-C7 168°; C4-O6-C7-C8 -75°; O6-C7-C8-O9 -56°; hydrogen bond O9-H···O1 2.11 Å | 0.00 |
| 2 | O1-C2-C3-C4 5°; C2-C3-C4-O5 104°; C3-C4-O6-C7 168°; C4-O6-C7-C8 -112°; O6-C7-C8-O9 66°; hydrogen bond O9-H···O1 2.05 Å | 1.92 |
| 3 | O1-C2-C3-C4 1°; C2-C3-C4-O5 96°; C3-C4-O6-C7 177°; C4-O6-C7-C8 -66°; O6-C7-C8-O9 99°; hydrogen bond O9-H···O5 1.97 Å | 8.56 |
| 4 | O1-C2-C3-C4 -138°; C2-C3-C4-O5 -9°; C3-C4-O6-C7 179°; C4-O6-C7-C8 180°; O6-C7-C8-O9 64° | 9.24 |
| 5 | O1-C2-C3-C4 136°; C2-C3-C4-O5 7°; C3-C4-O6-C7 -175°; C4-O6-C7-C8 -72°; O6-C7-C8-O9 94°; hydrogen bond O9-H···O5 1.94 Å | 9.55 |

CS/C=C(/C)c1ccc(N)cc1

| conformer | shape | ΔE (kJ/mol) |
| --- | --- | --- |
| 1 | C1-S2-C3-C4 156°; C3-C4-C6-C7 41°; C8-C9-N10-H22 -27° | 0.00 |
| 2 | C1-S2-C3-C4 157°; C3-C4-C6-C7 40°; C8-C9-N10-H22 26° | 0.24 |
| 3 | C1-S2-C3-C4 42°; C3-C4-C6-C7 50°; C8-C9-N10-H22 157° | 4.86 |
| 4 | C1-S2-C3-C4 43°; C3-C4-C6-C7 -130°; C8-C9-N10-H22 26° | 5.00 |